**Enthalpies of isomers, computed (gas phase, 298.15 K)**

C11H16N2 (±0.01 eV)

isomer                enthalpy above the lowest of these (eV)
CN(C)C/N=C\Cc1ccccc1  0.163
CN(C)C/N=C/Cc1ccccc1  0.000

C7H12BrNO (±0.009 eV)

isomer                        enthalpy above the lowest of these (eV)
NC[C@@H]1CCC(=O)[C@H](Br)C1   0.075
NC[C@@H]1CCC(=O)[C@@H](Br)C1  0.000

C11H22NP (±0.02 eV)

isomer                               enthalpy above the lowest of these (eV)
C[C@@H]1CCC[C@@H]2CN(P(C)C)C[C@H]21  0.000
CP(C)C1(N)C[C@@H]2CCCC[C@H]2C1       0.022
CP(C)[C@@H]1C[C@@H]2CCCCN[C@@H]2C1   0.419

C13H14N6OS (±0.013 eV)

isomer                                             enthalpy above the lowest of these (eV)
C[C@@H](c1ccsn1)[C@H]1C[C@@H](/N=N/c2ncnnc2C=O)C1  0.000
C[C@@H](c1ccsn1)[C@H]1C[C@H](/N=N/c2ncnnc2C=O)C1   0.048

C13H18O3S (±0.012 eV)

isomer                                  enthalpy above the lowest of these (eV)
CS(=O)(=O)[C@H]1CC[C@H](Oc2ccccc2)CC1   0.000
CS(=O)(=O)[C@H]1CC[C@@H](Oc2ccccc2)CC1  0.082

C13H22ClN3OS (±0.013 eV)

isomer                                       enthalpy above the lowest of these (eV)
COc1ccc(S)c([C@@](Cl)(CNN)[C@H](N)C(C)C)c1   0.000
COc1ccc(S)c([C@@](Cl)(CNN)[C@@H](N)C(C)C)c1  0.065